Bond strengths, calculated (gas phase, 298.15 K, from a machine-learned potential, ±2 kJ/mol)

CCC#CCC(C)=O:

bond	radicals formed	bond dissociation enthalpy (kJ/mol)
C-C	[CH2]C#CCC + acetyl radical, C[C]=O	298.4
C-C	methyl radical, [CH3] + [CH2]C#CCC(C)=O	328.9
C-H	CCC#C[CH]C(C)=O + hydrogen atom, [H]	345.5
C-C	CCC#CC[C]=O + methyl radical, [CH3]	357.8
C-H	C[CH]C#CCC(C)=O + hydrogen atom, [H]	369.8
C-H	[CH2]C(=O)CC#CCC + hydrogen atom, [H]	401.5
C-H	[CH2]CC#CCC(C)=O + hydrogen atom, [H]	428.4
C-C	[C]#CCC + [CH2]C(C)=O	492.9
C-C	ethyl radical, [CH2]C + [C]#CCC(C)=O	521.7

COP(=O)(OC)OCCC(C)=O:

bond	radicals formed	bond dissociation enthalpy (kJ/mol)
C-C	[CH2]OP(=O)(OC)OC + [CH2]C(C)=O	358.4
C-C	[CH2]COP(=O)(OC)OC + acetyl radical, C[C]=O	358.4
C-C	COP(=O)(OC)OCC[C]=O + methyl radical, [CH3]	360.0
C-O	methyl radical, [CH3] + COP([O])(=O)OCCC(C)=O	383.8
C-O	COP([O])(=O)OC + [CH2]CC(C)=O	388.3
C-H	COP(=O)(OC)OC[CH]C(C)=O + hydrogen atom, [H]	398.7
C-H	[CH2]C(=O)CCOP(=O)(OC)OC + hydrogen atom, [H]	403.7
C-H	COP(=O)(OC)O[CH]CC(C)=O + hydrogen atom, [H]	411.8
C-H	[CH2]OP(=O)(OC)OCCC(C)=O + hydrogen atom, [H]	417.4
O-P	methoxy radical, C[O] + CO[P](=O)OCCC(C)=O	472.2
O-P	CO[P](=O)OC + CC(=O)CC[O]	477.6

CC(=O)OCC(=O)CC(O)[SiH3]:

bond	radicals formed	bond dissociation enthalpy (kJ/mol)
C-Si	CC(=O)OCC(=O)C[CH]O + [SiH3]	324.6
C-C	[CH2]C(=O)COC(C)=O + O[CH][SiH3]	324.9
C-O	CC([O])=O + [CH2]C(=O)CC(O)[SiH3]	342.2
C-C	[CH2]OC(C)=O + O=[C]CC(O)[SiH3]	348.2
C-C	CC(=O)OC[C]=O + [CH2]C(O)[SiH3]	356.3
C-H	CC(=O)OCC(=O)C[C](O)[SiH3] + hydrogen atom, [H]	376.3
C-H	CC(=O)OCC(=O)[CH]C(O)[SiH3] + hydrogen atom, [H]	377.9
C-O	CC(=O)OCC(=O)C[CH][SiH3] + hydroxyl radical, [OH]	379.2
C-H	CC(=O)O[CH]C(=O)CC(O)[SiH3] + hydrogen atom, [H]	380.5
Si-H	CC(=O)OCC(=O)CC(O)[SiH2] + hydrogen atom, [H]	388.2
C-C	methyl radical, [CH3] + O=[C]OCC(=O)CC(O)[SiH3]	405.7
O-H	CC(=O)OCC(=O)CC([O])[SiH3] + hydrogen atom, [H]	416.6
C-O	acetyl radical, C[C]=O + [O]CC(=O)CC(O)[SiH3]	419.3
C-H	[CH2]C(=O)OCC(=O)CC(O)[SiH3] + hydrogen atom, [H]	428.1

NC(=O)CNC(=O)NCC(N)=O:

bond	radicals formed	bond dissociation enthalpy (kJ/mol)
C-C	N[C]=O + [CH2]NC(=O)NCC(N)=O	344.6
C-H	NC(=O)[CH]NC(=O)NCC(N)=O + hydrogen atom, [H]	352.8
C-N	[CH2]C(N)=O + [NH]C(=O)NCC(N)=O	373.7
C-N	[NH]CC(N)=O + NC(=O)CN[C]=O	396.0
C-N	amino radical, [NH2] + NC(=O)CNC(=O)NC[C]=O	422.3
N-H	NC(=O)C[N]C(=O)NCC(N)=O + hydrogen atom, [H]	432.4
N-H	[NH]C(=O)CNC(=O)NCC(N)=O + hydrogen atom, [H]	474.4

C=C(C)CNC(=O)CBr:

bond	radicals formed	bond dissociation enthalpy (kJ/mol)
C-Br	[CH2]C(=O)NCC(=C)C + bromine atom, [Br]	278.5
C-H	C=C(C)[CH]NC(=O)CBr + hydrogen atom, [H]	340.1
C-N	[CH2]C(=C)C + [NH]C(=O)CBr	358.0
C-C	C=C(C)CN[C]=O + [CH2]Br	362.7
C-H	[CH2]C(=C)CNC(=O)CBr + hydrogen atom, [H]	373.6
C-C	C=[C]C + [CH2]NC(=O)CBr	387.1
C-H	C=C(C)CNC(=O)[CH]Br + hydrogen atom, [H]	395.1
C-N	C=C(C)C[NH] + O=[C]CBr	411.8
C-C	C=[C]CNC(=O)CBr + methyl radical, [CH3]	424.2
N-H	C=C(C)C[N]C(=O)CBr + hydrogen atom, [H]	458.6
C-H	[CH]=C(C)CNC(=O)CBr + hydrogen atom, [H]	469.3

COc1coc(F)n1:

bond	radicals formed	bond dissociation enthalpy (kJ/mol)
C-O	methyl radical, [CH3] + [O]c1coc(F)n1	244.7
C-H	[CH2]Oc1coc(F)n1 + hydrogen atom, [H]	412.2
C-O	methoxy radical, C[O] + Fc1n[c]co1	452.2
C-H	COc1[c]oc(F)n1 + hydrogen atom, [H]	505.6
C-F	COc1co[c]n1 + fluorine atom, [F]	549.7